Calculated positions (Å) and forces (meV/Å, ±9), a distorted molecule. Atoms in the order of the SMILES, hydrogens last

C/N=C(/Cc1ccc(Cl)cc1)c1ccncc1

Energy above the relaxed shape: 10116 meV

atom x y z Fx Fy Fz
C1 -2.412 -2.238 -0.947 -9235 2348 9580
N2 -2.308 -1.217 0.095 2906 345 420
C3 -1.383 -0.292 -0.015 -4987 572 -600
C4 -1.303 0.718 1.088 -6590 3030 -4685
C5 -0.116 0.544 1.597 11997 1441 4441
C6 0.284 -0.470 2.401 2402 -2990 1926
C7 1.746 -0.684 2.980 -2694 5126 -4524
C8 2.754 0.296 2.632 -7052 -609 -1194
Cl9 4.164 0.154 3.386 3576 164 1200
C10 2.288 1.529 1.824 5841 -2587 3395
C11 1.037 1.505 1.405 -4410 4665 -2895
C12 -0.807 0.195 -1.262 8554 -6645 4043
C13 -1.240 0.756 -2.298 -1061 1930 -4125
C14 -0.409 0.921 -3.421 -2844 3029 -3662
N15 0.789 0.563 -3.541 2815 -1186 -1639
C16 1.392 -0.242 -2.604 -5926 2782 1758
C17 0.689 -0.411 -1.443 -9363 8946 -11582
H18 -3.495 -2.102 -1.196 586 -1087 94
H19 -1.992 -2.099 -1.698 7298 2675 -11875
H20 -2.183 -3.137 -0.591 439 -3655 1781
H21 -1.580 1.783 0.731 1106 -1449 -30
H22 -2.050 0.627 1.782 -2030 -1194 1717
H23 -0.438 -1.314 2.632 876 1132 -130
H24 1.859 -1.516 3.556 716 -1963 1519
H25 3.275 2.252 1.866 -3331 -1048 -904
H26 0.683 2.660 0.848 902 -3630 1436
H27 -2.210 1.053 -2.312 -2779 1173 -443
H28 -0.899 1.566 -4.460 1368 -1877 3295
H29 2.357 -0.458 -2.643 3910 -1159 -807
H30 1.092 -0.842 -0.829 7010 -8282 12487